## Effects of one substituent, computed (gas phase, 298.15 K, ±2 kJ/mol)

### Bond dissociation enthalpy

substituent,molecule,product,bond dissociation enthalpy (kJ/mol)
mercapto,SCNCC1CC1,SC[N]CC1CC1 + [H],403
vinyl,C=CCNCC1CC1,C=CC[N]CC1CC1 + [H],400
aminomethyl,NCCNCC1CC1,NCC[N]CC1CC1 + [H],396
tert-butyl,CC(C)(C)CNCC1CC1,CC(C)(C)C[N]CC1CC1 + [H],390
methyl,CCNCC1CC1,CC[N]CC1CC1 + [H],394
ethynyl,C#CCNCC1CC1,C#CC[N]CC1CC1 + [H],405
carbamoyl,NC(=O)CNCC1CC1,NC(=O)C[N]CC1CC1 + [H],396
H,CNCC1CC1,C[N]CC1CC1 + [H],394
acetoxy,CC(=O)OCNCC1CC1,CC(=O)OC[N]CC1CC1 + [H],418
acetamido,CC(=O)NCNCC1CC1,CC(=O)NC[N]CC1CC1 + [H],400
fluoro,FCNCC1CC1,FC[N]CC1CC1 + [H],421
methylthio,CSCNCC1CC1,CSC[N]CC1CC1 + [H],396

substituent,molecule,product,bond dissociation enthalpy (kJ/mol)
dimethoxyphosphoryl,COP(=O)(CC(=O)NC[N+](=O)[O-])OC,COP(=O)([CH]C(=O)NC[N+](=O)[O-])OC + [H],408
methoxycarbonyl,COC(=O)CC(=O)NC[N+](=O)[O-],COC(=O)[CH]C(=O)NC[N+](=O)[O-] + [H],390
dimethylamino,CN(C)CC(=O)NC[N+](=O)[O-],CN(C)[CH]C(=O)NC[N+](=O)[O-] + [H],373
trifluoromethyl,O=C(CC(F)(F)F)NC[N+](=O)[O-],O=C([CH]C(F)(F)F)NC[N+](=O)[O-] + [H],420
mercapto,O=C(CS)NC[N+](=O)[O-],O=C([CH]S)NC[N+](=O)[O-] + [H],359
vinyl,C=CCC(=O)NC[N+](=O)[O-],C=C[CH]C(=O)NC[N+](=O)[O-] + [H],346
ethyl,CCCC(=O)NC[N+](=O)[O-],CC[CH]C(=O)NC[N+](=O)[O-] + [H],394
methyl,CCC(=O)NC[N+](=O)[O-],C[CH]C(=O)NC[N+](=O)[O-] + [H],391
nitro,O=C(C[N+](=O)[O-])NC[N+](=O)[O-],O=C([CH][N+](=O)[O-])NC[N+](=O)[O-] + [H],404
phenyl,O=C(Cc1ccccc1)NC[N+](=O)[O-],O=C([CH]c1ccccc1)NC[N+](=O)[O-] + [H],371
dimethoxyphosphoryloxy,COP(=O)(OC)OCC(=O)NC[N+](=O)[O-],COP(=O)(OC)O[CH]C(=O)NC[N+](=O)[O-] + [H],393
methylthio,CSCC(=O)NC[N+](=O)[O-],CS[CH]C(=O)NC[N+](=O)[O-] + [H],374

### Imine formation with methylamine with CN

substituent,molecule,product,reaction enthalpy (kJ/mol)
carboxymethyl,CC(=O)OCC(=O)CC(=O)O,CN=C(COC(C)=O)CC(=O)O + O,-7
trimethylsilyl,CC(=O)OCC(=O)[Si](C)(C)C,CN=C(COC(C)=O)[Si](C)(C)C + O,-16
4-(trifluoromethyl)phenyl,CC(=O)OCC(=O)c1ccc(C(F)(F)F)cc1,CN=C(COC(C)=O)c1ccc(C(F)(F)F)cc1 + O,-3
fluoromethyl,CC(=O)OCC(=O)CF,CN=C(CF)COC(C)=O + O,-1
ethyl,CCC(=O)COC(C)=O,CCC(COC(C)=O)=NC + O,6
cyanomethyl,CC(=O)OCC(=O)CC#N,CN=C(CC#N)COC(C)=O + O,-8
4-methylphenyl,CC(=O)OCC(=O)c1ccc(C)cc1,CN=C(COC(C)=O)c1ccc(C)cc1 + O,1
4-nitrophenyl,CC(=O)OCC(=O)c1ccc([N+](=O)[O-])cc1,CN=C(COC(C)=O)c1ccc([N+](=O)[O-])cc1 + O,-6
chloromethyl,CC(=O)OCC(=O)CCl,CN=C(CCl)COC(C)=O + O,-9
H,CC(=O)OCC=O,CN=CCOC(C)=O + O,-22
aminomethyl,CC(=O)OCC(=O)CN,CN=C(CN)COC(C)=O + O,4